Calculated isomers (gas phase, 298.15 K):

C9H15BO4 (±0.2 kcal/mol)

isomer	ΔH relative to the lowest isomer listed (kcal/mol)
C=C[C@H](CC(=O)O)C[C@@H](C=C)B(O)O	1.6
C=C[C@H](CC(=O)O)C[C@H](C=C)B(O)O	0.0

C18H26N2O2 (±0.3 kcal/mol)

isomer	ΔH relative to the lowest isomer listed (kcal/mol)
CCOc1cccc(NC(=O)N[C@H]2CCC[C@@H]3CCC[C@@H]32)c1	4.6
CCOc1cccc(NC(=O)N[C@H]2CCC[C@@H]3CCC[C@H]32)c1	2.3
CCOc1cccc(NC(=O)N[C@H]2CCC[C@H]3CCC[C@H]32)c1	1.8
CCOc1cccc(NC(=O)N[C@H]2CCC[C@H]3CCC[C@@H]32)c1	0.0

C10H16FNO3 (±0.7 kcal/mol)

isomer	ΔH relative to the lowest isomer listed (kcal/mol)
C=C[C@H]1CC[C@@](CF)(OCC[N+](=O)[O-])C1	108.7
O=[N+]([O-])[C@H]1C[C@H](F)CC[C@@H]2CCC[C@@]21O	75.4
CCN1C[C@H]2C[C@H](O)[C@H](F)[C@H]2[C@@H]1C(=O)O	17.4
COC(=O)[C@H]1CC[C@H](F)[C@H](NC(C)=O)C1	0.0

C11H12O3 (±0.2 kcal/mol)

isomer	ΔH relative to the lowest isomer listed (kcal/mol)
CC(=O)OC/C=C\c1cccc(O)c1	1.6
CC(=O)OC/C=C/c1cccc(O)c1	0.0